Conformers (calculated, gas phase, atoms numbered as in the SMILES, hydrogens last, ±0.004 eV):

**CC(=O)[C@H](O)C(=O)Cc1ccc(C(F)(F)F)cc1**

conformer,shape,ΔE (eV)
1,C1-C2-C4-O5 -176°; C2-C4-O5-H23 0°; C2-C4-C6-O7 -82°; C4-C6-C8-C9 -66°; C6-C8-C9-C10 113°; hydrogen bond O5-H···O3 1.93 Å,0.000
2,C1-C2-C4-O5 -176°; C2-C4-O5-H23 0°; C2-C4-C6-O7 -80°; C4-C6-C8-C9 -66°; C6-C8-C9-C10 -62°; hydrogen bond O5-H···O3 1.93 Å,0.000
3,C1-C2-C4-O5 178°; C2-C4-O5-H23 4°; C2-C4-C6-O7 -80°; C4-C6-C8-C9 -70°; C6-C8-C9-C10 -67°; hydrogen bond O5-H···O3 1.94 Å,0.002
4,C1-C2-C4-O5 15°; C2-C4-O5-H23 -119°; C2-C4-C6-O7 118°; C4-C6-C8-C9 -68°; C6-C8-C9-C10 102°; hydrogen bond O5-H···O7 1.97 Å,0.026
5,C1-C2-C4-O5 -170°; C2-C4-O5-H23 -5°; C2-C4-C6-O7 -76°; C4-C6-C8-C9 -175°; C6-C8-C9-C10 -77°; hydrogen bond O5-H···O3 1.96 Å,0.071

**CC(=O)[C@H](O)C(=O)O**

conformer,shape,ΔE (eV)
1,C1-C2-C4-O5 -174°; C2-C4-O5-H13 -2°; C2-C4-C6-O7 -63°; C4-C6-O8-H14 2°; hydrogen bond O5-H···O3 1.92 Å; hydrogen bond O8-H···O5 1.90 Å,0.000
2,C1-C2-C4-O5 -6°; C2-C4-O5-H13 -135°; C2-C4-C6-O7 136°; C4-C6-O8-H14 12°; hydrogen bond O5-H···O7 2.01 Å; hydrogen bond O8-H···O3 1.82 Å,0.043
3,C1-C2-C4-O5 -169°; C2-C4-O5-H13 -13°; C2-C4-C6-O7 -80°; C4-C6-O8-H14 -179°; hydrogen bond O5-H···O3 1.99 Å,0.136
4,C1-C2-C4-O5 33°; C2-C4-O5-H13 -118°; C2-C4-C6-O7 116°; C4-C6-O8-H14 179°; hydrogen bond O5-H···O7 2.04 Å,0.167

**CC(=O)[C@H](O)C(C)(C)C**

conformer,shape,ΔE (eV)
1,C1-C2-C4-O5 -166°; C2-C4-O5-H14 -9°; C2-C4-C6-C7 -66°; hydrogen bond O5-H···O3 1.94 Å,0.000
2,C1-C2-C4-O5 -149°; C2-C4-O5-H14 -22°; C2-C4-C6-C7 62°; hydrogen bond O5-H···O3 2.03 Å,0.013
3,C1-C2-C4-O5 22°; C2-C4-O5-H14 -80°; C2-C4-C6-C7 58°,0.144
4,C1-C2-C4-O5 -76°; C2-C4-O5-H14 -69°; C2-C4-C6-C7 69°,0.171

**CC(=O)[C@H](O)C(C)C**

conformer,shape,ΔE (eV)
1,C1-C2-C4-O5 -179°; C2-C4-O5-H13 0°; C2-C4-C6-C7 -177°; hydrogen bond O5-H···O3 1.97 Å,0.000
2,C1-C2-C4-O5 -173°; C2-C4-O5-H13 -2°; C2-C4-C6-C7 51°; hydrogen bond O5-H···O3 1.96 Å,0.084
3,C1-C2-C4-O5 -143°; C2-C4-O5-H13 -30°; C2-C4-C6-C7 -55°; hydrogen bond O5-H···O3 2.10 Å,0.111
4,C1-C2-C4-O5 5°; C2-C4-O5-H13 174°; C2-C4-C6-C7 -175°,0.153
5,C1-C2-C4-O5 57°; C2-C4-O5-H13 72°; C2-C4-C6-C7 -55°,0.179

**CC(=O)[C@H](O)[C@@H]1CO1**

conformer,shape,ΔE (eV)
1,C1-C2-C4-O5 174°; C2-C4-O5-H13 2°; C2-C4-C6-C7 126°; hydrogen bond O5-H···O3 1.97 Å,0.000
2,C1-C2-C4-O5 -166°; C2-C4-O5-H13 -13°; C2-C4-C6-C7 19°; hydrogen bond O5-H···O3 1.99 Å,0.037
3,C1-C2-C4-O5 10°; C2-C4-O5-H13 -87°; C2-C4-C6-C7 159°; hydrogen bond O5-H···O8 2.13 Å,0.046
4,C1-C2-C4-O5 -177°; C2-C4-O5-H13 0°; C2-C4-C6-C7 -89°; hydrogen bond O5-H···O3 1.98 Å,0.072
5,C1-C2-C4-O5 -23°; C2-C4-O5-H13 -175°; C2-C4-C6-C7 -107°,0.107

**CC(=O)[C@H](O)CN**

conformer,shape,ΔE (eV)
1,C1-C2-C4-O5 173°; C2-C4-O5-H12 9°; C2-C4-C6-N7 53°; C4-C6-N7-H15 60°; hydrogen bond O5-H···O3 1.97 Å,0.000
2,C1-C2-C4-O5 -179°; C2-C4-O5-H12 2°; C2-C4-C6-N7 62°; C4-C6-N7-H15 -65°; hydrogen bond O5-H···O3 1.99 Å,0.060
3,C1-C2-C4-O5 -47°; C2-C4-O5-H12 -87°; C2-C4-C6-N7 69°; C4-C6-N7-H15 159°; hydrogen bond O5-H···N7 2.14 Å,0.062
4,C1-C2-C4-O5 10°; C2-C4-O5-H12 -159°; C2-C4-C6-N7 175°; C4-C6-N7-H15 80°; hydrogen bond O5-H···N7 2.15 Å,0.090
5,C1-C2-C4-O5 -170°; C2-C4-O5-H12 -6°; C2-C4-C6-N7 -76°; C4-C6-N7-H15 172°; hydrogen bond O5-H···O3 1.95 Å,0.111